Calculated reaction energies (isolated molecules, 298.15 K, from a machine-learned potential, ±0.02 eV)

reaction: type | heat of reaction (eV) | Gibbs energy of reaction (eV) | log10 K
C=CCCO[SiH2]N(C)C + ClCl ⇌ C=CCCO[SiH2]N(C)CCl + Cl: chlorination of a saturated carbon | -1.441 | -1.411 | 23.8
C=CCCO[SiH2]N(C)C + C=CC=C ⇌ CN(C)[SiH2]OCCC1CC=CCC1: Diels-Alder reaction with 1,3-butadiene | -1.727 | -1.078 | 18.2
C=CCO[SiH2]CN + O ⇌ NC[SiH2]OCCCO: addition of water to the C=C bond | -0.612 | -0.079 | 1.3
C=CCO[SiH2]CN + ClCl ⇌ C=CC(Cl)O[SiH2]CN + Cl: chlorination of a saturated carbon | -1.402 | -1.378 | 23.3
C=CCO[SiH3] + C=CC=C ⇌ [SiH3]OCC1CC=CCC1: Diels-Alder reaction with 1,3-butadiene | -1.770 | -1.134 | 19.2
C=CCO[SiH3] + C ⇌ C=CC + CO[SiH3]: exchange of groups with methane | 0.193 | 0.099 | -1.7
C=CC[SiH2]OCC(F)(F)F + C ⇌ C=C + CC[SiH2]OCC(F)(F)F: exchange of groups with methane | 0.275 | 0.246 | -4.2
C=CC[SiH2]OCC(F)(F)F + Cl ⇌ CC(Cl)C[SiH2]OCC(F)(F)F: addition of hydrogen chloride to the C=C bond | -0.742 | -0.245 | 4.1
C=CC[SiH2]OCC(N)=O + O ⇌ C=CC[SiH2]OCC(=O)O + N: hydrolysis of the C(=O)-N bond | 0.132 | 0.140 | -2.4
C=CC[SiH2]OCC(N)=O + C ⇌ C=CC[SiH2]OCC + NC=O: exchange of groups with methane | 0.373 | 0.239 | -4.0
C=CC[SiH2]OC[SiH3] + [H][H] ⇌ CCC[SiH2]OC[SiH3]: hydrogenation of the C=C bond | -1.252 | -0.882 | 14.9
C=CC[SiH2]OC[SiH3] + ClCl ⇌ C=CC(Cl)[SiH2]OC[SiH3] + Cl: chlorination of a saturated carbon | -1.186 | -1.136 | 19.2
C=CC[SiH2]OCc1ccc(C)cc1 + ClCl ⇌ C=CC[SiH2]OC(Cl)c1ccc(C)cc1 + Cl: chlorination of a saturated carbon | -1.383 | -1.347 | 22.8
C=CC[SiH2]OCc1ccc(C)cc1 + O ⇌ Cc1ccc(CO[SiH2]CC(C)O)cc1: addition of water to the C=C bond | -0.523 | 0.018 | -0.3
C=C[SiH2]OC + C=CC=C ⇌ CO[SiH2]C1CC=CCC1: Diels-Alder reaction with 1,3-butadiene | -1.642 | -1.020 | 17.2
C=C[SiH2]OC + ClCl ⇌ C=C[SiH2]OCCl + Cl: chlorination of a saturated carbon | -1.346 | -1.302 | 22.0
C=C[SiH2]OCB(O)O + O ⇌ CC(O)[SiH2]OCB(O)O: addition of water to the C=C bond | -0.272 | 0.212 | -3.6
C=C[SiH2]OCB(O)O + ClCl ⇌ C=C[SiH2]OC(Cl)B(O)O + Cl: chlorination of a saturated carbon | -1.310 | -1.292 | 21.8
C=C[SiH2]OCCl + O ⇌ CC(O)[SiH2]OCCl: addition of water to the C=C bond | -0.335 | 0.166 | -2.8
C=C[SiH2]OCCl + Cl ⇌ ClCC[SiH2]OCCl: addition of hydrogen chloride to the C=C bond | -0.701 | -0.237 | 4.0
CC#C[SiH2]OC + [H][H] ⇌ CC=C[SiH2]OC: hydrogenation of the C#C bond to C=C | -1.375 | -0.961 | 16.2
CC#C[SiH2]OC + ClCl ⇌ CC#C[SiH2]OCCl + Cl: chlorination of a saturated carbon | -1.327 | -1.280 | 21.6
CC#C[SiH2]OCC1CO1 + ClCl ⇌ ClCC#C[SiH2]OCC1CO1 + Cl: chlorination of a saturated carbon | -1.014 | -0.968 | 16.4
CC#C[SiH2]OCC1CO1 + C ⇌ CC#C[SiH2]OC + CC1CO1: exchange of groups with methane | 0.193 | 0.065 | -1.1